**Conformers, calculated (isolated molecules, atoms numbered as in the SMILES, hydrogens last, ±0.004 eV)**

C#C[C@@H](C#N)CC(C)=O

| conformer | shape | ΔE (eV) |
| --- | --- | --- |
| 1 | C2-C3-C6-C7 168°; C3-C6-C7-C8 164° | 0.000 |
| 2 | C2-C3-C6-C7 70°; C3-C6-C7-C8 -160° | 0.000 |
| 3 | C2-C3-C6-C7 -64°; C3-C6-C7-C8 179° | 0.095 |

CC[C@@H](Oc1ccc2ccccc2c1)C1CCCC1

| conformer | shape | ΔE (eV) |
| --- | --- | --- |
| 1 | C1-C2-C3-O4 -62°; C2-C3-O4-C5 -78°; C3-O4-C5-C6 177°; C2-C3-C15-C16 57° | 0.000 |
| 2 | C1-C2-C3-O4 166°; C2-C3-O4-C5 -79°; C3-O4-C5-C6 180°; C2-C3-C15-C16 -69° | 0.003 |
| 3 | C1-C2-C3-O4 -63°; C2-C3-O4-C5 -77°; C3-O4-C5-C6 175°; C2-C3-C15-C16 174° | 0.008 |
| 4 | C1-C2-C3-O4 65°; C2-C3-O4-C5 -140°; C3-O4-C5-C6 -176°; C2-C3-C15-C16 64° | 0.041 |
| 5 | C1-C2-C3-O4 173°; C2-C3-O4-C5 -79°; C3-O4-C5-C6 -1°; C2-C3-C15-C16 -179° | 0.062 |

CN(C)C1=CCC[C@@H]1Cl

| conformer | shape | ΔE (eV) |
| --- | --- | --- |
| 1 | C1-N2-C4-C5 8° | 0.000 |
| 2 | C1-N2-C4-C5 -148° | 0.002 |
| 3 | C1-N2-C4-C5 -136° | 0.039 |